## Calculated conformers (gas phase, atoms numbered as in the SMILES, hydrogens last, from a machine-learned potential, ±0.1 kcal/mol)

### COC(=O)CC(=O)N1CC[C@@]2(S)CC[C@@H](N)CC[C@]2(NC(C)C)C1

| conformer | shape | relative energy (kcal/mol) |
| --- | --- | --- |
| 1 | C1-O2-C3-O4 -6°; O2-C3-C5-C6 -81°; C3-C5-C6-O7 -6°; C5-C6-N8-C9 168°; C10-C11-S12-H34 168° | 0.00 |
| 2 | C1-O2-C3-O4 -1°; O2-C3-C5-C6 55°; C3-C5-C6-O7 -109°; C5-C6-N8-C9 161°; C10-C11-S12-H34 159° | 1.80 |
| 3 | C1-O2-C3-O4 0°; O2-C3-C5-C6 -142°; C3-C5-C6-O7 100°; C5-C6-N8-C9 -3°; C10-C11-S12-H34 170° | 2.04 |
| 4 | C1-O2-C3-O4 176°; O2-C3-C5-C6 -82°; C3-C5-C6-O7 101°; C5-C6-N8-C9 176°; C10-C11-S12-H34 -45° | 3.34 |
| 5 | C1-O2-C3-O4 0°; O2-C3-C5-C6 -167°; C3-C5-C6-O7 104°; C5-C6-N8-C9 7°; C10-C11-S12-H34 -75° | 5.82 |

### COC(=O)CC(=O)N1CC[C@@]2(S)CC[C@H](N)CC[C@]2(NC(C)C)C1

| conformer | shape | relative energy (kcal/mol) |
| --- | --- | --- |
| 1 | C1-O2-C3-O4 0°; O2-C3-C5-C6 -33°; C3-C5-C6-O7 117°; C5-C6-N8-C9 172°; C10-C11-S12-H34 176° | 0.00 |
| 2 | C1-O2-C3-O4 0°; O2-C3-C5-C6 161°; C3-C5-C6-O7 -104°; C5-C6-N8-C9 -7°; C10-C11-S12-H34 159° | 2.43 |
| 3 | C1-O2-C3-O4 5°; O2-C3-C5-C6 83°; C3-C5-C6-O7 0°; C5-C6-N8-C9 -8°; C10-C11-S12-H34 -57° | 3.51 |
| 4 | C1-O2-C3-O4 0°; O2-C3-C5-C6 169°; C3-C5-C6-O7 -102°; C5-C6-N8-C9 -16°; C10-C11-S12-H34 73° | 4.21 |
| 5 | C1-O2-C3-O4 -1°; O2-C3-C5-C6 -174°; C3-C5-C6-O7 105°; C5-C6-N8-C9 10°; C10-C11-S12-H34 -44° | 8.49 |

### COC(=O)CC(=O)NC1CC1

| conformer | shape | relative energy (kcal/mol) |
| --- | --- | --- |
| 1 | C1-O2-C3-O4 1°; O2-C3-C5-C6 -150°; C3-C5-C6-O7 153°; C5-C6-N8-C9 179°; C6-N8-C9-C10 146°; hydrogen bond N8-H···O4 1.97 Å | 0.00 |
| 2 | C1-O2-C3-O4 -1°; O2-C3-C5-C6 140°; C3-C5-C6-O7 -156°; C5-C6-N8-C9 176°; C6-N8-C9-C10 146°; hydrogen bond N8-H···O4 2.00 Å | 0.04 |
| 3 | C1-O2-C3-O4 1°; O2-C3-C5-C6 -146°; C3-C5-C6-O7 157°; C5-C6-N8-C9 -178°; C6-N8-C9-C10 -36°; hydrogen bond N8-H···O4 1.95 Å | 1.88 |
| 4 | C1-O2-C3-O4 0°; O2-C3-C5-C6 -159°; C3-C5-C6-O7 97°; C5-C6-N8-C9 14°; C6-N8-C9-C10 -151° | 2.59 |
| 5 | C1-O2-C3-O4 -1°; O2-C3-C5-C6 -176°; C3-C5-C6-O7 104°; C5-C6-N8-C9 15°; C6-N8-C9-C10 -80° | 2.65 |

### COC(=O)CC(=O)c1cn(C(N)=O)nn1

| conformer | shape | relative energy (kcal/mol) |
| --- | --- | --- |
| 1 | C1-O2-C3-O4 0°; O2-C3-C5-C6 167°; C3-C5-C6-O7 113°; C5-C6-C8-C9 174°; C9-N10-C11-N12 -179° | 0.00 |
| 2 | C1-O2-C3-O4 0°; O2-C3-C5-C6 170°; C3-C5-C6-O7 112°; C5-C6-C8-C9 174°; C9-N10-C11-N12 -179° | 0.01 |
| 3 | C1-O2-C3-O4 -4°; O2-C3-C5-C6 -83°; C3-C5-C6-O7 -1°; C5-C6-C8-C9 178°; C9-N10-C11-N12 180° | 0.43 |
| 4 | C1-O2-C3-O4 -2°; O2-C3-C5-C6 -24°; C3-C5-C6-O7 118°; C5-C6-C8-C9 -179°; C9-N10-C11-N12 179° | 0.49 |